# Calculated conformers (gas phase, atoms numbered as in the SMILES, hydrogens last, machine-learned potential, ±0.004 eV)

## N[C@H](Nc1cncc(C=O)c1)c1cn[nH]c1

conformer	shape	ΔE (eV)
1	H17-N1-C2-N3 173°; N1-C2-N3-C4 179°; C2-N3-C4-C5 159°; C7-C8-C9-O10 -176°; N1-C2-C12-C13 44°	0.000
2	H17-N1-C2-N3 173°; N1-C2-N3-C4 -179°; C2-N3-C4-C5 157°; C7-C8-C9-O10 -179°; N1-C2-C12-C13 -136°	0.030
3	H17-N1-C2-N3 -51°; N1-C2-N3-C4 162°; C2-N3-C4-C5 170°; C7-C8-C9-O10 179°; N1-C2-C12-C13 142°	0.051
4	H17-N1-C2-N3 -58°; N1-C2-N3-C4 64°; C2-N3-C4-C5 25°; C7-C8-C9-O10 -179°; N1-C2-C12-C13 -159°	0.060
5	H17-N1-C2-N3 -70°; N1-C2-N3-C4 -178°; C2-N3-C4-C5 -25°; C7-C8-C9-O10 179°; N1-C2-C12-C13 -122°	0.070

## N[C@](O)(/C=N/O)c1cc([N+](=O)[O-])cnn1

conformer	shape	ΔE (eV)
1	H16-N1-C2-O3 66°; N1-C2-O3-H18 140°; N1-C2-C4-N5 -117°; C4-N5-O6-H20 179°; N1-C2-C7-C8 43°; hydrogen bond O3-H···N15 1.99 Å	0.000
2	H16-N1-C2-O3 82°; N1-C2-O3-H18 140°; N1-C2-C4-N5 0°; C4-N5-O6-H20 -180°; N1-C2-C7-C8 39°; hydrogen bond O3-H···N15 1.99 Å	0.010
3	H16-N1-C2-O3 -61°; N1-C2-O3-H18 -121°; N1-C2-C4-N5 124°; C4-N5-O6-H20 -179°; N1-C2-C7-C8 -99°; hydrogen bond O3-H···N5 1.99 Å	0.080
4	H16-N1-C2-O3 -163°; N1-C2-O3-H18 -99°; N1-C2-C4-N5 119°; C4-N5-O6-H20 -179°; N1-C2-C7-C8 -133°; hydrogen bond O3-H···N5 2.09 Å	0.089
5	H16-N1-C2-O3 -51°; N1-C2-O3-H18 167°; N1-C2-C4-N5 136°; C4-N5-O6-H20 179°; N1-C2-C7-C8 27°	0.094